Calculated heats of reaction (isolated molecules, 298.15 K, ±0.02 eV)

| reaction | type | reaction enthalpy (eV) | Gibbs energy of reaction (eV) |
| --- | --- | --- | --- |
| CCC(O)C=[N+]=[N-] ⇌ CCC(=O)C=[N+]=[N-] + [H][H] | reverse of the hydrogenation of the C=O bond | 0.240 | -0.137 |
| CCC(O)(C=[N+]=[N-])OC ⇌ CCC(=O)C=[N+]=[N-] + CO | reverse of the addition of methanol to the carbonyl group | -0.012 | -0.595 |
| CCC(O)(O)C=[N+]=[N-] ⇌ CCC(=O)C=[N+]=[N-] + O | reverse of the hydration of the carbonyl group | -0.179 | -0.685 |
| [N-]=[N+]=CC(=O)CCCl + Cl ⇌ CCC(=O)C=[N+]=[N-] + ClCl | reverse of the chlorination of a saturated carbon | 1.207 | 1.172 |
| CC=[N+]=[N-] + CCCC=O ⇌ CCCC(=O)C=[N+]=[N-] + C | reverse of the exchange of groups with methane | -0.757 | -0.625 |
| CCCC(O)C=[N+]=[N-] ⇌ CCCC(=O)C=[N+]=[N-] + [H][H] | reverse of the hydrogenation of the C=O bond | 0.262 | -0.103 |
| CCCC(O)(O)C=[N+]=[N-] ⇌ CCCC(=O)C=[N+]=[N-] + O | reverse of the hydration of the carbonyl group | -0.155 | -0.649 |
| C=[N+]=[N-] + CCCC(C)=O ⇌ CCCC(=O)C=[N+]=[N-] + C | reverse of the exchange of groups with methane | -0.438 | -0.359 |